Tautomeric equilibria (calculated, gas phase, 298.15 K, ±0.5 kcal/mol)

| tautomer A | tautomer B | ΔH (A to B) (kcal/mol) | ΔG (A to B) (kcal/mol) |
| --- | --- | --- | --- |
| CC(=O)NC1CCCCC1C=O | CC(=O)NC1CCCCC1=CO | 7.3 | 7.9 |
| CC(=O)NC1CCCCC1C=O | CC(O)=NC1CCCCC1C=O | 13.4 | 13.2 |
| CC(=O)NC1CCCCC1C=O | C=C(O)NC1CCCCC1C=O | 26.8 | 27.4 |
| CC(=O)NC1CCCCC1C=O | CC(O)=NC1CCCCC1=CO | 18.3 | 18.9 |